Computed reaction enthalpies from bond strengths (gas phase, 298.15 K, bond dissociation enthalpies in kcal/mol, from a machine-learned potential, ±0.5 kcal/mol)

CC(=O)Nc1ccnc(C2CC2)c1 + methane, C → CC(=O)Nc1cc(C)nc(C2CC2)c1 + hydrogen, [H][H]
Broken: C-H in CC(=O)Nc1ccnc(C2CC2)c1 107.1, C-H in methane, C 104.7
Formed: C-C in CC(=O)Nc1cc(C)nc(C2CC2)c1 99.9, H-H in hydrogen, [H][H] 104.1
ΔH = 211.8 - 204.0 = 7.8 kcal/mol

carboxyoxirane, O=C(O)C1CO1 + hydrogen chloride, Cl → O=C(O)Cl + ethylene oxide, C1CO1
Broken: C-C in carboxyoxirane, O=C(O)C1CO1 95.4, Cl-H in hydrogen chloride, Cl 103.0
Formed: C-Cl in O=C(O)Cl 84.1, C-H in ethylene oxide, C1CO1 103.9
ΔH = 198.4 - 188.0 = 10.4 kcal/mol